# Computed conformers (isolated molecules, atoms numbered as in the SMILES, hydrogens last, ±0.004 eV)

## C#CCC#CCOc1ccccc1

conformer	shape	energy above the lowest (eV)
1	C5-C6-O7-C8 -73°; C6-O7-C8-C9 -176°	0.000
2	C5-C6-O7-C8 -73°; C6-O7-C8-C9 3°	0.000
3	C5-C6-O7-C8 -73°; C6-O7-C8-C9 3°	0.001
4	C5-C6-O7-C8 -73°; C6-O7-C8-C9 4°	0.005
5	C5-C6-O7-C8 -73°; C6-O7-C8-C9 2°	0.019

## C#CCC#CCc1ccccc1

conformer	shape	energy above the lowest (eV)
1	C5-C6-C7-C8 88°	0.000
2	C5-C6-C7-C8 89°	0.000
3	C5-C6-C7-C8 88°	0.000
4	C5-C6-C7-C8 -90°	0.001
5	C5-C6-C7-C8 -89°	0.001

## C#CCC#C[S@](C)=O

conformer	shape	energy above the lowest (eV)
1	differs in other angles	0.000
2	differs in other angles	0.005

## C#CCC#Cc1ccc(C(F)(F)F)cc1

conformer	shape	energy above the lowest (eV)
1	C8-C9-C10-F11 -91°	0.000
2	C8-C9-C10-F11 88°	0.001

## C#CCC1CC1

conformer	shape	energy above the lowest (eV)
1	C2-C3-C4-C5 -36°	0.000
2	C2-C3-C4-C5 -85°	0.013

## C#CCC=O

conformer	shape	energy above the lowest (eV)
1	C2-C3-C4-O5 141°	0.000
2	C2-C3-C4-O5 0°	0.039